## Geometry and vibrations of O=C(Cn1cncn1)[C@@H]1CCc2ccccc2O1, C13H13N3O2 (computed, isolated molecules, Å, at the energy minimum)

Vibrational wavenumbers, cm⁻¹: 12, 45, 49, 65, 90, 113, 187, 215, 261, 293, 322, 340, 366, 420, 446, 457, 482, 533, 572, 580, 617, 653, 687, 696, 725, 738, 753, 772, 823, 836, 864, 875, 902, 906, 940, 962, 970, 974, 995, 1029, 1035, 1052, 1059, 1119, 1138, 1167, 1169, 1187, 1188, 1208, 1219, 1246, 1254, 1261, 1305, 1309, 1325, 1336, 1344, 1356, 1377, 1380, 1386, 1396, 1472, 1479, 1489, 1492, 1497, 1528, 1554, 1631, 1659, 1781, 3050, 3065, 3065, 3085, 3091, 3129, 3130, 3171, 3187, 3199, 3211, 3262, 3273
Zero-point energy: 155.7 kcal/mol
Entropy at 298.15 K (vibrations below 60 cm^-1 counted as 60): 504.2 J/(mol K)
Rotational constants (GHz): 0.722, 0.356, 0.275

31
O=C(Cn1cncn1)[C@@H]1CCc2ccccc2O1 C13H13N3O2
O 2.0081 1.6275 1.4307
C 1.0614 0.8879 1.3191
C -0.3419 1.4030 1.6191
N -1.1441 0.4520 2.3434
C -2.3810 0.0010 2.0868
N -2.7435 -0.8937 2.9851
C -1.6497 -0.9590 3.7874
N -0.6514 -0.1629 3.4423
C 1.2291 -0.5621 0.8617
C 2.4450 -0.7362 -0.0283
C 2.2831 0.1012 -1.2913
C 0.8738 0.0162 -1.8192
C 0.5484 0.4789 -3.0973
C -0.7382 0.3802 -3.6029
C -1.7378 -0.2058 -2.8276
C -1.4451 -0.6680 -1.5554
C -0.1490 -0.5438 -1.0544
O 0.0451 -1.0166 0.2180
H -0.8443 1.6160 0.6744
H -0.2316 2.3250 2.1856
H -2.9634 0.3461 1.2498
H -1.5835 -1.6044 4.6451
H 1.3069 -1.1661 1.7662
H 2.5179 -1.7956 -0.2750
H 3.3403 -0.4475 0.5173
H 2.5335 1.1408 -1.0742
H 2.9783 -0.2367 -2.0601
H 1.3329 0.9161 -3.7022
H -0.9613 0.7462 -4.5944
H -2.7422 -0.3021 -3.2145
H -2.1959 -1.1376 -0.9349